Effects of one substituent, computed (gas phase, 298.15 K, from a machine-learned potential, ±0.5 kcal/mol)

**Bond dissociation enthalpy**

| substituent | molecule | product | bond dissociation enthalpy (kcal/mol) |
| --- | --- | --- | --- |
| carbamoyl | NC(=O)c1cnc(F)nc1 | NC(=O)c1[c]nc(F)nc1 + [H] | 105.7 |
| ethyl | CCc1cnc(F)nc1 | CCc1[c]nc(F)nc1 + [H] | 107.5 |
| methyl | Cc1cnc(F)nc1 | Cc1[c]nc(F)nc1 + [H] | 107.5 |
| vinyl | C=Cc1cnc(F)nc1 | C=Cc1[c]nc(F)nc1 + [H] | 106.9 |
| hydroxymethyl | OCc1cnc(F)nc1 | OCc1[c]nc(F)nc1 + [H] | 107.5 |
| bromo | Fc1ncc(Br)cn1 | Fc1n[c]c(Br)cn1 + [H] | 109.3 |
| chloro | Fc1ncc(Cl)cn1 | Fc1n[c]c(Cl)cn1 + [H] | 109.4 |
| methoxy | COc1cnc(F)nc1 | COc1[c]nc(F)nc1 + [H] | 106.7 |
| mercapto | Fc1ncc(S)cn1 | Fc1n[c]c(S)cn1 + [H] | 108.1 |
| cyclopropyl | Fc1ncc(C2CC2)cn1 | Fc1n[c]c(C2CC2)cn1 + [H] | 106.7 |
| nitro | O=[N+]([O-])c1cnc(F)nc1 | O=[N+]([O-])c1[c]nc(F)nc1 + [H] | 110.5 |
| methylthio | CSc1cnc(F)nc1 | CSc1[c]nc(F)nc1 + [H] | 106.8 |
| cyano | N#Cc1cnc(F)nc1 | N#Cc1[c]nc(F)nc1 + [H] | 109.5 |
| H | Fc1ncccn1 | Fc1n[c]ccn1 + [H] | 108.0 |
| isopropyl | CC(C)c1cnc(F)nc1 | CC(C)c1[c]nc(F)nc1 + [H] | 106.9 |
| benzyl | Fc1ncc(Cc2ccccc2)cn1 | Fc1n[c]c(Cc2ccccc2)cn1 + [H] | 107.9 |
| carboxy | O=C(O)c1cnc(F)nc1 | O=C(O)c1[c]nc(F)nc1 + [H] | 110.1 |
| acetamido | CC(=O)Nc1cnc(F)nc1 | CC(=O)Nc1[c]nc(F)nc1 + [H] | 106.8 |
| acetyl | CC(=O)c1cnc(F)nc1 | CC(=O)c1[c]nc(F)nc1 + [H] | 107.1 |
| trifluoromethyl | Fc1ncc(C(F)(F)F)cn1 | Fc1n[c]c(C(F)(F)F)cn1 + [H] | 108.9 |

| substituent | molecule | product | bond dissociation enthalpy (kcal/mol) |
| --- | --- | --- | --- |
| ethyl | C=C(C)CCCCC | C=C(C)C[CH]CCC + [H] | 98.9 |
| carbamoyl | C=C(C)CCCC(N)=O | C=C(C)C[CH]CC(N)=O + [H] | 99.1 |
| methoxymethyl | C=C(C)CCCCOC | C=C(C)C[CH]CCOC + [H] | 99.1 |
| bromo | C=C(C)CCCBr | C=C(C)C[CH]CBr + [H] | 96.0 |
| H | C=C(C)CCC | C=C(C)C[CH]C + [H] | 98.6 |
| 4-aminophenyl | C=C(C)CCCc1ccc(N)cc1 | C=C(C)C[CH]Cc1ccc(N)cc1 + [H] | 99.1 |
| oxiranyl | C=C(C)CCCC1CO1 | C=C(C)C[CH]CC1CO1 + [H] | 98.9 |
| propargyl | C#CCCCCC(=C)C | C#CCC[CH]CC(=C)C + [H] | 99.2 |

**Exchange of bromine for amino with N**

| substituent | molecule | product | reaction enthalpy (kcal/mol) |
| --- | --- | --- | --- |
| hydroxy | CC(C)(C)C(Br)CCO | CC(C)(C)C(N)CCO + Br | 3.7 |
| 4-chlorophenyl | CC(C)(C)C(Br)CCc1ccc(Cl)cc1 | CC(C)(C)C(N)CCc1ccc(Cl)cc1 + Br | 6.4 |
| methoxymethyl | COCCCC(Br)C(C)(C)C | COCCCC(N)C(C)(C)C + Br | 6.7 |
| H | CCC(Br)C(C)(C)C | CCC(N)C(C)(C)C + Br | 6.3 |
| 2-hydroxyethyl | CC(C)(C)C(Br)CCCCO | CC(C)(C)C(N)CCCCO + Br | 4.4 |
| fluoro | CC(C)(C)C(Br)CCF | CC(C)(C)C(N)CCF + Br | 5.7 |